**Tautomeric equilibria, computed (isolated molecules, 298.15 K, machine-learned potential, ±0.016 eV)**

tautomer A	tautomer B	ΔH (A to B) (eV)	ΔG (A to B) (eV)	B at equilibrium (%)
C#CC=C(O)OCCl	C#CCC(=O)OCCl	-0.703	-0.715	>99
Oc1cc(O)c(O)[nH]1	O=C1CC(O)C(=O)N1	-1.688	-1.650	>99
O=C1CC(=O)C(O)N1	O=C1CC(O)C(=O)N1	-0.564	-0.539	>99
O=C1CC(O)=C(O)N1	O=C1CC(O)C(=O)N1	-1.117	-1.099	>99
O=C1NC(O)=CC1O	O=C1CC(O)C(=O)N1	-1.075	-1.069	>99